Conformers of O=C1NC(=O)[C@H](c2ccc([N+](=O)[O-])cc2)[C@H]1S, computed (gas phase, atoms numbered as in the SMILES, hydrogens last, from a machine-learned potential, ±0.4 kJ/mol)

conformer	shape	relative energy (kJ/mol)
1	C4-C6-C7-C8 148°; C9-C10-N11-O12 1°; C6-C16-S17-H25 168°	0.0
2	C4-C6-C7-C8 135°; C9-C10-N11-O12 178°; C6-C16-S17-H25 163°	0.1
3	C4-C6-C7-C8 -44°; C9-C10-N11-O12 180°; C6-C16-S17-H25 -62°	4.8
4	C4-C6-C7-C8 -34°; C9-C10-N11-O12 0°; C6-C16-S17-H25 69°	5.1